Distorted molecules: calculated forces (meV/Å, ±9) and positions (Å); atoms in the order of the SMILES, hydrogens last

# CC#C/C=N\OC(C)=O

Energy above the relaxed shape: 1695 meV

16
forces, positions
C 2399 754 -104 -3.287 1.798 -0.602
C -20 891 -86 -2.286 1.001 0.149
C -446 -350 -778 -1.385 0.472 0.761
C -13877 5187 6558 -0.358 -0.313 1.391
N 14536 -5116 -5774 0.652 -0.630 1.010
O -2867 1138 2028 0.915 -0.352 -0.412
C -142 -893 -1349 2.091 -0.699 -0.901
C 2971 2149 478 2.938 -1.553 -0.057
O 882 16 140 2.235 -0.390 -2.055
H -1911 -912 -277 -4.167 1.259 -0.642
H -163 -454 303 -2.912 2.025 -1.613
H 13 -180 439 -3.466 2.781 -0.172
H 511 -91 -1547 -0.578 -0.481 2.506
H -158 -474 344 2.454 -2.434 0.291
H -1002 -906 -49 3.331 -0.884 0.760
H -723 -758 -327 3.906 -1.680 -0.566

# COC/C=C/C=C\N

Energy above the relaxed shape: 1215 meV

19
forces, positions
C 5493 3467 -484 -0.385 2.918 -0.042
O -1278 -1158 1596 -0.861 2.618 1.170
C -2112 -717 3167 -1.233 1.257 1.176
C -511 -2796 -5738 -0.149 0.285 1.221
C -3435 3154 1919 0.103 -0.669 0.196
C 1935 775 2446 1.145 -1.593 0.164
C 301 -3065 -1629 1.335 -2.471 -0.791
N -432 -657 -801 0.456 -2.744 -1.841
H -1309 270 -52 0.625 2.407 -0.228
H -1476 -314 -1443 -1.007 2.747 -0.856
H -1071 -2061 -378 -0.037 4.050 0.007
H -45 230 -319 -1.949 1.004 0.396
H 591 555 -1631 -1.791 1.096 2.187
H 2823 492 3180 0.561 0.370 1.907
H 919 -25 343 -0.724 -0.708 -0.554
H -716 -1 -1084 1.892 -1.549 1.003
H -798 829 -33 2.199 -3.178 -0.764
H 60 1489 739 0.478 -3.698 -2.257
H 1059 -467 203 -0.482 -2.321 -1.848